**Conformers, calculated (gas phase, atoms numbered as in the SMILES, hydrogens last, from a machine-learned potential, ±0.4 kJ/mol)**

**C=CO[C@H](/C=C\Cc1ccccc1)[S@@](C)=O**

| conformer | shape | relative energy (kJ/mol) |
| --- | --- | --- |
| 1 | C1-C2-O3-C4 3°; C2-O3-C4-C5 -82°; O3-C4-C5-C6 164°; C5-C6-C7-C8 -46°; C6-C7-C8-C9 -64° | 0.0 |
| 2 | C1-C2-O3-C4 -5°; C2-O3-C4-C5 -156°; O3-C4-C5-C6 158°; C5-C6-C7-C8 -128°; C6-C7-C8-C9 66° | 4.5 |
| 3 | C1-C2-O3-C4 -174°; C2-O3-C4-C5 -163°; O3-C4-C5-C6 158°; C5-C6-C7-C8 -125°; C6-C7-C8-C9 -126° | 6.7 |
| 4 | C1-C2-O3-C4 176°; C2-O3-C4-C5 -101°; O3-C4-C5-C6 160°; C5-C6-C7-C8 -37°; C6-C7-C8-C9 118° | 6.7 |
| 5 | C1-C2-O3-C4 169°; C2-O3-C4-C5 -157°; O3-C4-C5-C6 132°; C5-C6-C7-C8 -112°; C6-C7-C8-C9 -123° | 12.4 |

**C=C[C@]1(/C=N/O)CS[C@H](NC(=O)c2ccccc2)C1**

| conformer | shape | relative energy (kJ/mol) |
| --- | --- | --- |
| 1 | C1-C2-C3-C4 112°; C2-C3-C4-N5 115°; C4-N5-O6-H24 180°; S8-C9-N10-C11 160°; C9-N10-C11-O12 -2° | 0.0 |
| 2 | C1-C2-C3-C4 -93°; C2-C3-C4-N5 -111°; C4-N5-O6-H24 180°; S8-C9-N10-C11 169°; C9-N10-C11-O12 -5° | 1.3 |
| 3 | C1-C2-C3-C4 -112°; C2-C3-C4-N5 -105°; C4-N5-O6-H24 177°; S8-C9-N10-C11 164°; C9-N10-C11-O12 -2° | 3.5 |
| 4 | C1-C2-C3-C4 16°; C2-C3-C4-N5 -109°; C4-N5-O6-H24 178°; S8-C9-N10-C11 156°; C9-N10-C11-O12 3° | 3.7 |
| 5 | C1-C2-C3-C4 110°; C2-C3-C4-N5 107°; C4-N5-O6-H24 -178°; S8-C9-N10-C11 156°; C9-N10-C11-O12 2° | 4.3 |

**C=C[C@]1(/C=N/O)CS[C@@H](NC(=O)c2ccccc2)C1**

| conformer | shape | relative energy (kJ/mol) |
| --- | --- | --- |
| 1 | C1-C2-C3-C4 15°; C2-C3-C4-N5 -109°; C4-N5-O6-H24 -177°; S8-C9-N10-C11 -164°; C9-N10-C11-O12 0° | 0.0 |
| 2 | C1-C2-C3-C4 -104°; C2-C3-C4-N5 -113°; C4-N5-O6-H24 180°; S8-C9-N10-C11 -153°; C9-N10-C11-O12 -3° | 13.0 |
| 3 | C1-C2-C3-C4 -105°; C2-C3-C4-N5 -113°; C4-N5-O6-H24 180°; S8-C9-N10-C11 -159°; C9-N10-C11-O12 -2° | 13.2 |
| 4 | C1-C2-C3-C4 121°; C2-C3-C4-N5 114°; C4-N5-O6-H24 179°; S8-C9-N10-C11 -139°; C9-N10-C11-O12 0° | 13.2 |
| 5 | C1-C2-C3-C4 -124°; C2-C3-C4-N5 45°; C4-N5-O6-H24 180°; S8-C9-N10-C11 -163°; C9-N10-C11-O12 1° | 14.0 |

**C=C[C@]1(/C=N\O)CS[C@H](NC(=O)c2ccccc2)C1**

| conformer | shape | relative energy (kJ/mol) |
| --- | --- | --- |
| 1 | C1-C2-C3-C4 129°; C2-C3-C4-N5 -72°; C4-N5-O6-H24 180°; S8-C9-N10-C11 91°; C9-N10-C11-O12 9° | 0.0 |
| 2 | C1-C2-C3-C4 -95°; C2-C3-C4-N5 -67°; C4-N5-O6-H24 -180°; S8-C9-N10-C11 165°; C9-N10-C11-O12 -4° | 0.3 |
| 3 | C1-C2-C3-C4 116°; C2-C3-C4-N5 178°; C4-N5-O6-H24 -179°; S8-C9-N10-C11 162°; C9-N10-C11-O12 -2° | 1.8 |
| 4 | C1-C2-C3-C4 -116°; C2-C3-C4-N5 -64°; C4-N5-O6-H24 -180°; S8-C9-N10-C11 156°; C9-N10-C11-O12 4° | 3.7 |
| 5 | C1-C2-C3-C4 111°; C2-C3-C4-N5 63°; C4-N5-O6-H24 178°; S8-C9-N10-C11 153°; C9-N10-C11-O12 3° | 3.7 |

**COC[C@](C)(Br)C[P@@](CS)c1cnc(S)c(C(C)=O)n1**

| conformer | shape | relative energy (kJ/mol) |
| --- | --- | --- |
| 1 | C1-O2-C3-C4 180°; O2-C3-C4-C5 -71°; C3-C4-C7-P8 54°; C4-C7-P8-C9 114°; C7-P8-C9-S10 43° | 0.0 |
| 2 | C1-O2-C3-C4 -178°; O2-C3-C4-C5 -173°; C3-C4-C7-P8 -60°; C4-C7-P8-C9 161°; C7-P8-C9-S10 47° | 8.6 |
| 3 | C1-O2-C3-C4 173°; O2-C3-C4-C5 177°; C3-C4-C7-P8 59°; C4-C7-P8-C9 168°; C7-P8-C9-S10 52° | 10.1 |
| 4 | C1-O2-C3-C4 -177°; O2-C3-C4-C5 -67°; C3-C4-C7-P8 54°; C4-C7-P8-C9 101°; C7-P8-C9-S10 55° | 13.2 |
| 5 | C1-O2-C3-C4 174°; O2-C3-C4-C5 51°; C3-C4-C7-P8 59°; C4-C7-P8-C9 103°; C7-P8-C9-S10 45° | 14.5 |

**CCSCc1ccc(OC)cc1**

| conformer | shape | relative energy (kJ/mol) |
| --- | --- | --- |
| 1 | C1-C2-S3-C4 -69°; C2-S3-C4-C5 -57°; S3-C4-C5-C6 -66°; C7-C8-O9-C10 -179° | 0.0 |
| 2 | C1-C2-S3-C4 70°; C2-S3-C4-C5 57°; S3-C4-C5-C6 -113°; C7-C8-O9-C10 -178° | 0.6 |
| 3 | C1-C2-S3-C4 -180°; C2-S3-C4-C5 60°; S3-C4-C5-C6 -111°; C7-C8-O9-C10 0° | 2.1 |
| 4 | C1-C2-S3-C4 92°; C2-S3-C4-C5 -59°; S3-C4-C5-C6 -67°; C7-C8-O9-C10 -180° | 3.3 |
| 5 | C1-C2-S3-C4 -70°; C2-S3-C4-C5 -175°; S3-C4-C5-C6 86°; C7-C8-O9-C10 0° | 6.6 |